Calculated proton affinities of N#CCCOB(O)O (isolated molecules, 298.15 K, ±1.9 kJ/mol)

ion formed: atom, proton affinity (kJ/mol)
- [NH+]#CCCOB(O)O: N, 803.0
- N#CCCOB(O)[OH2+]: O, 786.4
- N#CCC[OH+]B(O)O: O, 769.5